Calculated tautomeric equilibria (isolated molecules, 298.15 K, ±0.4 kcal/mol)

tautomer A	tautomer B	ΔH (A to B) (kcal/mol)	ΔG (A to B) (kcal/mol)
N=C(O)c1nonc1Br	NC(=O)c1nonc1Br	-13.3	-13.8